# Geometry, computed (isolated molecules, Å, at the energy minimum)

12
C4H5NO2
H -0.512 -1.380 2.163
H 1.546 -0.116 -1.029
H -1.129 0.874 2.032
O 1.310 0.813 -1.126
H -0.338 1.779 -1.734
C -0.669 0.428 1.162
O -0.566 1.322 0.183
C -0.308 -0.868 1.236
N 0.937 -2.205 -0.585
C -0.060 0.939 -1.108
C 0.360 -1.615 0.231
H -0.570 0.029 -1.425
SMILES: N#C/C=C\OCO

29
C13H13NO2
H 0.668 4.257 1.660
H 2.179 2.419 0.893
H -0.358 -0.864 -4.425
H 2.656 -2.334 0.278
C -1.433 1.609 1.996
H -2.955 -0.575 1.208
H -0.671 0.476 -3.498
O 1.591 -0.091 0.817
C 0.335 -0.992 -2.525
C -2.241 -1.067 1.870
O -0.911 -0.724 1.529
H -2.463 -0.804 2.906
C -0.586 0.588 1.580
C 2.017 -1.974 -0.514
H 0.861 -2.772 -3.608
H -0.005 0.671 -1.201
N -0.555 -0.524 -3.498
H -2.441 1.387 2.311
C 1.001 -2.205 -2.698
C 0.512 -0.268 -1.344
C 0.316 3.236 1.635
C -0.977 2.928 2.023
H -1.646 3.709 2.356
C 1.835 -2.681 -1.693
H -2.310 -2.142 1.745
H 2.348 -3.623 -1.832
C 1.165 2.217 1.207
C 1.345 -0.768 -0.354
C 0.720 0.909 1.176
SMILES: COc1ccccc1Oc1cccc(N)c1

24
C9H11NO3
C 0.876 -2.838 0.805
H -0.524 4.130 -0.489
H 1.044 1.607 0.042
C -1.962 1.099 1.139
C 1.577 -2.175 -0.109
C -2.337 0.050 0.093
H 1.244 -3.767 1.211
H -0.073 -2.471 1.171
N 1.978 1.358 -0.232
O -0.013 -0.357 -0.083
H -2.772 -0.819 0.590
C 1.146 -0.884 -0.736
H 0.908 -1.047 -1.789
O -1.310 -0.934 -1.839
H 2.703 2.052 -0.240
H 2.531 -2.539 -0.464
C -1.189 -0.463 -0.742
H -1.251 0.682 1.850
C -0.920 3.267 -0.014
H -3.083 0.434 -0.599
O 3.387 -0.193 -1.096
H -2.855 1.377 1.698
C 2.285 0.132 -0.698
C -1.388 2.299 0.531
SMILES: C#CCCC(=O)O[C@H](C=C)C(N)=O

37
C15H20O2
C -0.868 -0.737 -3.729
H -1.474 0.948 4.781
C 1.118 1.839 4.804
C -0.729 0.166 4.928
C 0.816 0.080 1.739
C 1.606 -0.586 4.455
H 1.787 -0.705 5.524
C 0.408 0.413 0.358
H -1.387 -0.491 -1.665
H 1.552 -0.571 -2.463
H -2.285 1.457 -5.900
H 1.248 -1.539 4.067
H -0.323 -2.259 -6.717
H 0.082 -2.571 -4.302
H 2.557 -0.354 3.977
H 1.542 -0.711 1.853
C 0.586 0.523 4.227
C -0.574 -0.899 -2.263
C -0.662 -1.511 -6.013
H -1.876 1.139 -3.485
H 0.615 0.896 -2.097
H 1.298 1.731 5.875
H -1.508 -0.241 -7.524
C -1.763 0.576 -5.554
C 0.289 0.741 2.771
H -0.434 1.520 2.544
H -0.462 -1.954 -2.013
H -1.134 -0.769 4.540
C -1.328 -0.379 -6.467
C 0.711 -0.170 -1.902
C -0.433 -1.686 -4.653
H 0.401 2.647 4.659
H 2.055 2.123 4.325
O -0.387 1.263 0.039
H -0.562 0.051 6.000
O 1.052 -0.376 -0.524
C -1.534 0.397 -4.195
SMILES: CC(C)(C)/C=C/C(=O)OCCc1ccccc1